## Conformers (calculated, gas phase, atoms numbered as in the SMILES, hydrogens last, machine-learned potential, ±0.4 kJ/mol)

### CC#C/C(C)=C\c1ccncc1

conformer: shape, energy above the lowest (kJ/mol)
1: C4-C6-C7-C8 171°, 0.00
2: C4-C6-C7-C8 172°, 0.00

### CC#C/C=C(/C)C(=O)OC

1: C4-C5-C7-O8 -179°; C5-C7-O9-C10 -180°, 0.00
2: C4-C5-C7-O8 -5°; C5-C7-O9-C10 179°, 0.38
3: C4-C5-C7-O8 106°; C5-C7-O9-C10 -2°, 28.78

### CC#C/C=C(/C)C(C)C

1: C4-C5-C7-C8 -117°, 0.00
2: C4-C5-C7-C8 63°, 6.57

### CC#C/C=C(\C)C(C)C

1: C4-C5-C7-C8 118°, 0.00
2: C4-C5-C7-C8 -110°, 1.61

### CC#C/C=C(/C)C1CCC1

1: C4-C5-C7-C8 115°, 0.00
2: C4-C5-C7-C8 -54°, 6.14
3: C4-C5-C7-C8 -175°, 10.04

### CC#C/C=C(/C)CCO

1: C4-C5-C7-C8 97°; C5-C7-C8-O9 -68°; C7-C8-O9-H21 42°, 0.00
2: C4-C5-C7-C8 86°; C5-C7-C8-O9 64°; C7-C8-O9-H21 -175°, 3.74
3: C4-C5-C7-C8 -91°; C5-C7-C8-O9 -175°; C7-C8-O9-H21 -64°, 4.19
4: C4-C5-C7-C8 4°; C5-C7-C8-O9 69°; C7-C8-O9-H21 -79°, 5.28
5: C4-C5-C7-C8 0°; C5-C7-C8-O9 179°; C7-C8-O9-H21 179°, 15.91